Bond dissociation enthalpy by substituent (calculated, isolated molecules, 298.15 K, ±2 kJ/mol)

{"substituent": "H", "molecule": "CPc1ccc(N)cc1", "product": "C[P]c1ccc(N)cc1 + [H]", "bond_dissociation_enthalpy_kj_per_mol": 318}
{"substituent": "acetyl", "molecule": "CC(=O)CPc1ccc(N)cc1", "product": "CC(=O)C[P]c1ccc(N)cc1 + [H]", "bond_dissociation_enthalpy_kj_per_mol": 322}
{"substituent": "ethynyl", "molecule": "C#CCPc1ccc(N)cc1", "product": "C#CC[P]c1ccc(N)cc1 + [H]", "bond_dissociation_enthalpy_kj_per_mol": 323}
{"substituent": "isopropenyl", "molecule": "C=C(C)CPc1ccc(N)cc1", "product": "C=C(C)C[P]c1ccc(N)cc1 + [H]", "bond_dissociation_enthalpy_kj_per_mol": 323}
{"substituent": "amino", "molecule": "NCPc1ccc(N)cc1", "product": "NC[P]c1ccc(N)cc1 + [H]", "bond_dissociation_enthalpy_kj_per_mol": 325}
{"substituent": "4-methylphenyl", "molecule": "Cc1ccc(CPc2ccc(N)cc2)cc1", "product": "Cc1ccc(C[P]c2ccc(N)cc2)cc1 + [H]", "bond_dissociation_enthalpy_kj_per_mol": 330}
{"substituent": "4-cyanophenyl", "molecule": "N#Cc1ccc(CPc2ccc(N)cc2)cc1", "product": "N#Cc1ccc(C[P]c2ccc(N)cc2)cc1 + [H]", "bond_dissociation_enthalpy_kj_per_mol": 333}

{"substituent": "isopropyl", "molecule": "CC(C)N1CCN(Cc2ccccc2)CC1", "product": "CC(C)N1[CH]CN(Cc2ccccc2)CC1 + [H]", "bond_dissociation_enthalpy_kj_per_mol": 370}
{"substituent": "tert-butyl", "molecule": "CC(C)(C)N1CCN(Cc2ccccc2)CC1", "product": "CC(C)(C)N1[CH]CN(Cc2ccccc2)CC1 + [H]", "bond_dissociation_enthalpy_kj_per_mol": 386}
{"substituent": "methylthio", "molecule": "CSN1CCN(Cc2ccccc2)CC1", "product": "CSN1[CH]CN(Cc2ccccc2)CC1 + [H]", "bond_dissociation_enthalpy_kj_per_mol": 387}
{"substituent": "carbamoyl", "molecule": "NC(=O)N1CCN(Cc2ccccc2)CC1", "product": "NC(=O)N1[CH]CN(Cc2ccccc2)CC1 + [H]", "bond_dissociation_enthalpy_kj_per_mol": 388}
{"substituent": "ethyl", "molecule": "CCN1CCN(Cc2ccccc2)CC1", "product": "CCN1[CH]CN(Cc2ccccc2)CC1 + [H]", "bond_dissociation_enthalpy_kj_per_mol": 389}
{"substituent": "methyl", "molecule": "CN1CCN(Cc2ccccc2)CC1", "product": "CN1[CH]CN(Cc2ccccc2)CC1 + [H]", "bond_dissociation_enthalpy_kj_per_mol": 389}
{"substituent": "acetyl", "molecule": "CC(=O)N1CCN(Cc2ccccc2)CC1", "product": "CC(=O)N1[CH]CN(Cc2ccccc2)CC1 + [H]", "bond_dissociation_enthalpy_kj_per_mol": 390}
{"substituent": "aminomethyl", "molecule": "NCN1CCN(Cc2ccccc2)CC1", "product": "NCN1[CH]CN(Cc2ccccc2)CC1 + [H]", "bond_dissociation_enthalpy_kj_per_mol": 391}
{"substituent": "amino", "molecule": "NN1CCN(Cc2ccccc2)CC1", "product": "NN1[CH]CN(Cc2ccccc2)CC1 + [H]", "bond_dissociation_enthalpy_kj_per_mol": 393}
{"substituent": "methoxycarbonyl", "molecule": "COC(=O)N1CCN(Cc2ccccc2)CC1", "product": "COC(=O)N1[CH]CN(Cc2ccccc2)CC1 + [H]", "bond_dissociation_enthalpy_kj_per_mol": 394}
{"substituent": "ethynyl", "molecule": "C#CN1CCN(Cc2ccccc2)CC1", "product": "C#CN1[CH]CN(Cc2ccccc2)CC1 + [H]", "bond_dissociation_enthalpy_kj_per_mol": 395}
{"substituent": "mercapto", "molecule": "SN1CCN(Cc2ccccc2)CC1", "product": "SN1[CH]CN(Cc2ccccc2)CC1 + [H]", "bond_dissociation_enthalpy_kj_per_mol": 397}
{"substituent": "acetamido", "molecule": "CC(=O)NN1CCN(Cc2ccccc2)CC1", "product": "CC(=O)NN1[CH]CN(Cc2ccccc2)CC1 + [H]", "bond_dissociation_enthalpy_kj_per_mol": 398}
{"substituent": "methylsulfonyl", "molecule": "CS(=O)(=O)N1CCN(Cc2ccccc2)CC1", "product": "CS(=O)(=O)N1[CH]CN(Cc2ccccc2)CC1 + [H]", "bond_dissociation_enthalpy_kj_per_mol": 399}
{"substituent": "cyclopropyl", "molecule": "c1ccc(CN2CCN(C3CC3)CC2)cc1", "product": "[CH]1CN(Cc2ccccc2)CCN1C1CC1 + [H]", "bond_dissociation_enthalpy_kj_per_mol": 400}
{"substituent": "methoxy", "molecule": "CON1CCN(Cc2ccccc2)CC1", "product": "CON1[CH]CN(Cc2ccccc2)CC1 + [H]", "bond_dissociation_enthalpy_kj_per_mol": 403}
{"substituent": "trifluoromethyl", "molecule": "FC(F)(F)N1CCN(Cc2ccccc2)CC1", "product": "FC(F)(F)N1[CH]CN(Cc2ccccc2)CC1 + [H]", "bond_dissociation_enthalpy_kj_per_mol": 403}
{"substituent": "hydroxy", "molecule": "ON1CCN(Cc2ccccc2)CC1", "product": "ON1[CH]CN(Cc2ccccc2)CC1 + [H]", "bond_dissociation_enthalpy_kj_per_mol": 403}
{"substituent": "acetoxy", "molecule": "CC(=O)ON1CCN(Cc2ccccc2)CC1", "product": "CC(=O)ON1[CH]CN(Cc2ccccc2)CC1 + [H]", "bond_dissociation_enthalpy_kj_per_mol": 404}
{"substituent": "fluoro", "molecule": "FN1CCN(Cc2ccccc2)CC1", "product": "FN1[CH]CN(Cc2ccccc2)CC1 + [H]", "bond_dissociation_enthalpy_kj_per_mol": 408}

{"substituent": "amino", "molecule": "Nc1ccc(C2CO2)cc1", "product": "Nc1c[c]c(C2CO2)cc1 + [H]", "bond_dissociation_enthalpy_kj_per_mol": 472}
{"substituent": "phenyl", "molecule": "c1ccc(-c2ccc(C3CO3)cc2)cc1", "product": "[c]1cc(-c2ccccc2)ccc1C1CO1 + [H]", "bond_dissociation_enthalpy_kj_per_mol": 472}
{"substituent": "acetoxy", "molecule": "CC(=O)Oc1ccc(C2CO2)cc1", "product": "CC(=O)Oc1c[c]c(C2CO2)cc1 + [H]", "bond_dissociation_enthalpy_kj_per_mol": 473}
{"substituent": "chloro", "molecule": "Clc1ccc(C2CO2)cc1", "product": "Clc1c[c]c(C2CO2)cc1 + [H]", "bond_dissociation_enthalpy_kj_per_mol": 473}
{"substituent": "methylthio", "molecule": "CSc1ccc(C2CO2)cc1", "product": "CSc1c[c]c(C2CO2)cc1 + [H]", "bond_dissociation_enthalpy_kj_per_mol": 475}
{"substituent": "H", "molecule": "c1ccc(C2CO2)cc1", "product": "[c]1ccccc1C1CO1 + [H]", "bond_dissociation_enthalpy_kj_per_mol": 476}
{"substituent": "trifluoromethyl", "molecule": "FC(F)(F)c1ccc(C2CO2)cc1", "product": "FC(F)(F)c1c[c]c(C2CO2)cc1 + [H]", "bond_dissociation_enthalpy_kj_per_mol": 479}
{"substituent": "nitro", "molecule": "O=[N+]([O-])c1ccc(C2CO2)cc1", "product": "O=[N+]([O-])c1c[c]c(C2CO2)cc1 + [H]", "bond_dissociation_enthalpy_kj_per_mol": 480}